Calculated bond dissociation enthalpies of C#CCC=CC(=C)OC (gas phase, 298.15 K, machine-learned potential, ±2 kJ/mol)

bond	radicals formed	bond dissociation enthalpy (kJ/mol)
C-H	[C]#CCC=CC(=C)OC + [H]	557.9
C-C	[CH]=CCC#C + C=[C]OC	490.6
C-H	[CH]=C(C=CCC#C)OC + [H]	475.9
C-H	C#CC[C]=CC(=C)OC + [H]	465.3
C-H	C#CCC=[C]C(=C)OC + [H]	455.8
C-C	[C]#C + [CH2]C=CC(=C)OC	444.9
C-H	C#CCC=CC(=C)O[CH2] + [H]	411.4
C-O	C#CCC=C[C]=C + C[O]	390.0
C-C	C#C[CH2] + [CH]=CC(=C)OC	382.1
C-H	C#C[CH]C=CC(=C)OC + [H]	316.8
C-O	C#CCC=CC(=C)[O] + [CH3]	267.6